Conformers of Cc1nc(N(C)C)c([N+](=O)[O-])s1 (computed, gas phase, atoms numbered as in the SMILES, hydrogens last, ±0.004 eV)

conformer: shape | energy above the lowest (eV)
- 1: N3-C4-N5-C6 147°; C4-C8-N9-O10 -3° | 0.000
- 2: N3-C4-N5-C6 -142°; C4-C8-N9-O10 -175° | 0.054